Bond dissociation enthalpy by substituent, computed (gas phase, 298.15 K, from a machine-learned potential, ±0.5 kcal/mol):

substituent: molecule; product; bond dissociation enthalpy (kcal/mol)
- acetamido: COCOC(=O)C(N)NC(C)=O; COCOC(=O)[C](N)NC(C)=O + [H]; 72.8
- aminomethyl: COCOC(=O)C(N)CN; COCOC(=O)[C](N)CN + [H]; 77.8
- mercapto: COCOC(=O)C(N)S; COCOC(=O)[C](N)S + [H]; 79.0
- carboxy: COCOC(=O)C(N)C(=O)O; COCOC(=O)[C](N)C(=O)O + [H]; 79.2
- benzyl: COCOC(=O)C(N)Cc1ccccc1; COCOC(=O)[C](N)Cc1ccccc1 + [H]; 79.3
- ethyl: CCC(N)C(=O)OCOC; CC[C](N)C(=O)OCOC + [H]; 79.8
- methylsulfonyl: COCOC(=O)C(N)S(C)(=O)=O; COCOC(=O)[C](N)S(C)(=O)=O + [H]; 81.3
- nitro: COCOC(=O)C(N)[N+](=O)[O-]; COCOC(=O)[C](N)[N+](=O)[O-] + [H]; 81.6
- trifluoromethyl: COCOC(=O)C(N)C(F)(F)F; COCOC(=O)[C](N)C(F)(F)F + [H]; 82.6
- chloro: COCOC(=O)C(N)Cl; COCOC(=O)[C](N)Cl + [H]; 84.7
- acetoxy: COCOC(=O)C(N)OC(C)=O; COCOC(=O)[C](N)OC(C)=O + [H]; 85.2
- fluoro: COCOC(=O)C(N)F; COCOC(=O)[C](N)F + [H]; 88.0

- methylthio: CSCC(O)Cc1ccccc1; [CH2]SC + O[CH]Cc1ccccc1; 80.9
- amino: NCC(O)Cc1ccccc1; [CH2]N + O[CH]Cc1ccccc1; 81.7
- cyclopropyl: OC(Cc1ccccc1)CC1CC1; O[CH]Cc1ccccc1 + [CH2]C1CC1; 84.7
- methoxycarbonyl: COC(=O)CC(O)Cc1ccccc1; [CH2]C(=O)OC + O[CH]Cc1ccccc1; 85.5
- tert-butyl: CC(C)(C)CC(O)Cc1ccccc1; [CH2]C(C)(C)C + O[CH]Cc1ccccc1; 86.0
- ethyl: CCCC(O)Cc1ccccc1; [CH2]CC + O[CH]Cc1ccccc1; 86.8
- methyl: CCC(O)Cc1ccccc1; [CH2]C + O[CH]Cc1ccccc1; 86.9
- acetoxy: CC(=O)OCC(O)Cc1ccccc1; [CH2]OC(C)=O + O[CH]Cc1ccccc1; 87.4
- bromo: OC(CBr)Cc1ccccc1; O[CH]Cc1ccccc1 + [CH2]Br; 88.2
- nitro: O=[N+]([O-])CC(O)Cc1ccccc1; [CH2][N+](=O)[O-] + O[CH]Cc1ccccc1; 88.5
- fluoro: OC(CF)Cc1ccccc1; O[CH]Cc1ccccc1 + [CH2]F; 89.1
- aminomethyl: NCCC(O)Cc1ccccc1; [CH2]CN + O[CH]Cc1ccccc1; 89.9

- 2-thienyl: COc1ccc(CPc2cccs2)cc1; [CH2]c1ccc(OC)cc1 + [PH]c1cccs1; 56.0
- propynyl: CC#CPCc1ccc(OC)cc1; CC#C[PH] + [CH2]c1ccc(OC)cc1; 56.0
- H: COc1ccc(CP)cc1; [CH2]c1ccc(OC)cc1 + [PH2]; 58.7
- trimethylsilyl: COc1ccc(CP[Si](C)(C)C)cc1; [CH2]c1ccc(OC)cc1 + C[Si](C)(C)[PH]; 59.2
- trifluoromethoxy: COc1ccc(CPOC(F)(F)F)cc1; [CH2]c1ccc(OC)cc1 + FC(F)(F)O[PH]; 61.6
- formyl: COc1ccc(CPC=O)cc1; [CH2]c1ccc(OC)cc1 + O=C[PH]; 61.8
- acetyl: COc1ccc(CPC(C)=O)cc1; [CH2]c1ccc(OC)cc1 + CC(=O)[PH]; 62.7